# Geometry (computed, isolated molecules, Å, at the energy minimum)

40
C14H20FN3OS
H -3.1447 -2.7182 -0.8762
H -2.4835 0.6646 0.9116
H -0.2168 1.8569 0.6529
F -0.9532 -1.7079 -4.5923
H 0.3370 -1.6237 1.8368
H 2.1701 2.9692 0.3010
C -0.1870 -0.7625 1.4183
H 4.9362 0.0296 1.9457
C 0.9675 1.8853 -1.1395
H 3.0988 0.2192 -0.6439
C 0.7219 -0.0377 0.4456
H 1.1398 1.2329 -2.0019
H -4.4529 -2.2343 -1.9388
H 2.9892 2.6495 -1.2304
C -2.3613 -1.9255 1.7834
H -1.0172 0.0810 -1.6951
H -1.7853 1.5952 -1.2607
H -0.4274 -0.0965 2.2524
H -2.6263 -1.2352 2.5860
N 4.1404 1.3199 0.8179
H -1.2255 -1.9255 -0.0428
C 0.0284 1.1732 -0.1702
H -1.8246 -2.7639 2.2268
N 1.9962 0.3522 1.0825
S -3.7884 -0.4044 -0.6676
C -1.2603 0.7310 -0.8512
C 2.9243 0.9803 0.1245
C -2.5349 -1.8493 -2.6886
H 0.4933 2.7911 -1.5197
H -3.2885 -2.2960 1.3508
C -3.4689 -1.9449 -1.5709
N 1.7464 1.4971 3.2978
C 2.3068 2.2277 -0.4898
C -1.4888 -1.2207 0.7544
C 1.8719 0.9966 2.2565
C -2.1843 -0.0181 0.1079
O 4.9170 0.1329 0.9912
C -1.7743 -1.7942 -3.6125
H 4.7045 1.8993 0.2075
H 1.0044 -0.7261 -0.3590
SMILES: C[C@@H]1C[C@H]2[C@@H](CC[C@@H](NO)N2C#N)C[C@H]1SCC#CF